## Reaction enthalpies from bond strengths (computed, gas phase, 298.15 K, bond dissociation enthalpies in kcal/mol, from a machine-learned potential, ±0.5 kcal/mol)

COC(=O)CNC(=O)C[N+](=O)[O-] + chloromethane (CCl) → CNCC(=O)OC + O=C(Cl)C[N+](=O)[O-]; broken N-C in COC(=O)CNC(=O)C[N+](=O)[O-] 99.5, C-Cl in chloromethane (CCl) 83.6; formed N-C in CNCC(=O)OC 81.8, C-Cl in O=C(Cl)C[N+](=O)[O-] 82.3; ΔH 183.1 - 164.1 = 19.0 kcal/mol

O=CCC(Br)C(F)F + chlorine (ClCl) → O=CCC(Cl)Br + FC(F)Cl; broken C-C in O=CCC(Br)C(F)F 92.3, Cl-Cl in chlorine (ClCl) 57.8; formed C-Cl in O=CCC(Cl)Br 79.2, C-Cl in FC(F)Cl 86.2; ΔH 150.1 - 165.4 = -15.3 kcal/mol

CC(C)(C)CCCCBr + hydrogen chloride (Cl) → CC(C)(C)Cl + CCCCBr; broken C-C in CC(C)(C)CCCCBr 85.8, Cl-H in hydrogen chloride (Cl) 103.0; formed C-Cl in CC(C)(C)Cl 85.4, C-H in CCCCBr 101.3; ΔH 188.8 - 186.7 = 2.1 kcal/mol